Computed conformers (gas phase, atoms numbered as in the SMILES, hydrogens last, ±0.004 eV)

N[C@@H]1CC[C@@H](c2cccs2)C1:

conformer: shape, relative energy (eV)
1: H12-N1-C2-C3 -66°; C4-C5-C6-C7 -123°, 0.000
2: H12-N1-C2-C3 177°; C4-C5-C6-C7 49°, 0.023
3: H12-N1-C2-C3 174°; C4-C5-C6-C7 97°, 0.032
4: H12-N1-C2-C3 -66°; C4-C5-C6-C7 -114°, 0.034
5: H12-N1-C2-C3 56°; C4-C5-C6-C7 -125°, 0.064

N[C@@H]1CC[C@H](c2ccncc2)C1:

1: H13-N1-C2-C3 -64°; C4-C5-C6-C7 117°, 0.000
2: H13-N1-C2-C3 -65°; C4-C5-C6-C7 -55°, 0.065
3: H13-N1-C2-C3 64°; C4-C5-C6-C7 131°, 0.072
4: H13-N1-C2-C3 -61°; C4-C5-C6-C7 -130°, 0.091
5: H13-N1-C2-C3 -66°; C4-C5-C6-C7 -174°, 0.101

NC[C@@H]1CC[C@@H](Br)C1:

1: H9-N1-C2-C3 -73°; N1-C2-C3-C4 58°, 0.000
2: H9-N1-C2-C3 -179°; N1-C2-C3-C4 177°, 0.002
3: H9-N1-C2-C3 57°; N1-C2-C3-C4 -66°, 0.015
4: H9-N1-C2-C3 -165°; N1-C2-C3-C4 63°, 0.034
5: H9-N1-C2-C3 -55°; N1-C2-C3-C4 58°, 0.041